Calculated enthalpies of isomers (isolated molecules, 298.15 K)

C14H20N8O2 (±0.015 eV):

| isomer | enthalpy above the lowest of these (eV) |
| --- | --- |
| CN(c1nncc(NN)n1)[C@@H]1CCC[C@H](NC(=O)c2ccon2)C1 | 0.043 |
| CN(c1nncc(NN)n1)[C@@H]1CCC[C@@H](NC(=O)c2ccon2)C1 | 0.000 |

C14H13BN2O3 (±0.04 eV):

| isomer | enthalpy above the lowest of these (eV) |
| --- | --- |
| C[C@@H](c1nnco1)c1cccc2c(B(O)O)cccc12 | 0.956 |
| OCCc1nc2ccncc2c2cc(B(O)O)ccc12 | 0.000 |

C13H23N5O3S (±0.014 eV):

| isomer | enthalpy above the lowest of these (eV) |
| --- | --- |
| C#CCO[C@@H]1C[C@@H](C(C)=O)[C@@]2(S)C[C@@](NN)(NCN)N[C@@H]2O1 | 0.315 |
| C#CCO[C@@H]1C[C@H](C(C)=O)[C@@]2(S)C[C@](NN)(NCN)N[C@@H]2O1 | 0.291 |
| C#CCO[C@@H]1C[C@@H](C(C)=O)[C@]2(S)C[C@@](NN)(NCN)N[C@H]2O1 | 0.253 |
| C#CCO[C@@H]1C[C@H](C(C)=O)[C@]2(S)C[C@@](NN)(NCN)N[C@@H]2O1 | 0.000 |

C12H14O4S (±0.03 eV):

| isomer | enthalpy above the lowest of these (eV) |
| --- | --- |
| C=C(CO/C=C\Oc1ccccc1)S(C)(=O)=O | 2.896 |
| C=C[C@@H](OC(=O)C[S@](C)=O)Oc1ccccc1 | 1.839 |
| CS(=O)(=O)C(=O)CCC(=O)Cc1ccccc1 | 0.970 |
| Cc1ccc(/C=C/C(=O)OCS(C)(=O)=O)cc1 | 0.880 |
| CS(=O)(=O)[C@@H]1C(=O)OC[C@H]1Cc1ccccc1 | 0.332 |
| COc1ccc(CSC(=O)CCC(=O)O)cc1 | 0.000 |